## Isomers, calculated (gas phase, 298.15 K)

### C11H12N2O (±0.2 kcal/mol)

isomer                    ΔH relative to the lowest isomer listed (kcal/mol)
O=C(CC1CC1)/N=C/c1ccncc1  0.0
O=C(CC1CC1)/N=C\c1ccncc1  2.6

### C15H10N4O2S (±0.9 kcal/mol)

isomer                                   ΔH relative to the lowest isomer listed (kcal/mol)
O=S(=O)(c1nn[nH]n1)c1c2ccccc2cc2ccccc12  13.7
N#Cc1ccc(NS(=O)(=O)c2ccc3ccnnc3c2)cc1    0.0

### C5H10FNO (±0.18 kcal/mol)

isomer         ΔH relative to the lowest isomer listed (kcal/mol)
C/N=C(\CF)CCO  0.0
C/N=C(/CF)CCO  2.5

### C7H16N4O (±0.5 kcal/mol)

isomer                    ΔH relative to the lowest isomer listed (kcal/mol)
CC(=O)NN1CCN(CN)CC1       20.9
NCN1CCC[C@@H](C(N)=O)NC1  0.0
CN(C)N1CCN(C(N)=O)CC1     18.8

### C8H11N3O2S (±0.6 kcal/mol)

isomer                              ΔH relative to the lowest isomer listed (kcal/mol)
NC[C@@H]1C[C@H]1S(=O)(=O)c1ccnnc1   65.0
O=C(C[C@@H]1CC[C@H](O)C1)c1nnsn1    29.4
COC(=O)c1cc(N)ncc1SCN               0.0
O=C(O[C@@H]1CCCCN1)c1ncsn1          4.2
CN[C@@H]1SO[C@](N)(C#CCO)[C@H]1C#N  79.6
O=S(=O)(NC1CCC1)c1cccnn1            59.1

### C11H12O2S (±0.2 kcal/mol)

isomer                                  ΔH relative to the lowest isomer listed (kcal/mol)
C[S@@](=O)[C@H]1C=C[C@H](c2ccco2)C=C1   0.9
C[S@@](=O)[C@H]1C=C[C@@H](c2ccco2)C=C1  0.0